**Conformers (calculated, gas phase, atoms numbered as in the SMILES, hydrogens last, ±0.4 kJ/mol)**

**CP(C)CC[C@H](Br)C(F)F**

conformer	shape	ΔE (kJ/mol)
1	C1-P2-C4-C5 -179°; P2-C4-C5-C6 -63°; C4-C5-C6-Br7 -69°; C5-C6-C8-F9 51°	0.00
2	C1-P2-C4-C5 -176°; P2-C4-C5-C6 180°; C4-C5-C6-Br7 -68°; C5-C6-C8-F9 -67°	1.77
3	C1-P2-C4-C5 -174°; P2-C4-C5-C6 -175°; C4-C5-C6-Br7 66°; C5-C6-C8-F9 -51°	3.72
4	C1-P2-C4-C5 179°; P2-C4-C5-C6 -176°; C4-C5-C6-Br7 67°; C5-C6-C8-F9 -52°	4.01
5	C1-P2-C4-C5 -163°; P2-C4-C5-C6 -61°; C4-C5-C6-Br7 -65°; C5-C6-C8-F9 52°	4.04

**CP(C)CC[C@H](Br)C(N)=O**

conformer	shape	ΔE (kJ/mol)
1	C1-P2-C4-C5 -174°; P2-C4-C5-C6 -178°; C4-C5-C6-Br7 68°; C5-C6-C8-N9 123°; C6-C8-N9-H22 179°	0.00
2	C1-P2-C4-C5 175°; P2-C4-C5-C6 56°; C4-C5-C6-Br7 54°; C5-C6-C8-N9 144°; C6-C8-N9-H22 -20°	0.79
3	C1-P2-C4-C5 177°; P2-C4-C5-C6 179°; C4-C5-C6-Br7 -177°; C5-C6-C8-N9 76°; C6-C8-N9-H22 176°	3.05
4	C1-P2-C4-C5 174°; P2-C4-C5-C6 -179°; C4-C5-C6-Br7 -170°; C5-C6-C8-N9 -165°; C6-C8-N9-H22 -21°	3.51
5	C1-P2-C4-C5 -178°; P2-C4-C5-C6 178°; C4-C5-C6-Br7 -170°; C5-C6-C8-N9 -167°; C6-C8-N9-H22 -22°	5.62

**CP(C)CC[C@H](Br)[C@H]1CO1**

conformer	shape	ΔE (kJ/mol)
1	C1-P2-C4-C5 -178°; P2-C4-C5-C6 -63°; C4-C5-C6-Br7 -66°; C5-C6-C8-C9 -143°	0.00
2	C1-P2-C4-C5 -179°; P2-C4-C5-C6 179°; C4-C5-C6-Br7 -67°; C5-C6-C8-C9 -146°	1.34
3	C1-P2-C4-C5 177°; P2-C4-C5-C6 178°; C4-C5-C6-Br7 -176°; C5-C6-C8-C9 -154°	2.42
4	C1-P2-C4-C5 78°; P2-C4-C5-C6 -176°; C4-C5-C6-Br7 67°; C5-C6-C8-C9 -140°	3.65
5	C1-P2-C4-C5 46°; P2-C4-C5-C6 178°; C4-C5-C6-Br7 -67°; C5-C6-C8-C9 -145°	4.39

**CP(C)CC[C@H](Br)[C@@H]1CO1**

conformer	shape	ΔE (kJ/mol)
1	C1-P2-C4-C5 76°; P2-C4-C5-C6 -179°; C4-C5-C6-Br7 -69°; C5-C6-C8-C9 25°	0.00
2	C1-P2-C4-C5 -81°; P2-C4-C5-C6 -68°; C4-C5-C6-Br7 -67°; C5-C6-C8-C9 -94°	0.95
3	C1-P2-C4-C5 -76°; P2-C4-C5-C6 -177°; C4-C5-C6-Br7 -65°; C5-C6-C8-C9 -92°	0.99
4	C1-P2-C4-C5 -174°; P2-C4-C5-C6 179°; C4-C5-C6-Br7 -173°; C5-C6-C8-C9 -95°	2.59
5	C1-P2-C4-C5 -78°; P2-C4-C5-C6 179°; C4-C5-C6-Br7 -161°; C5-C6-C8-C9 43°	5.20

**CP(C)CC[C@H](Br)c1ccncc1**

conformer	shape	ΔE (kJ/mol)
1	C1-P2-C4-C5 176°; P2-C4-C5-C6 60°; C4-C5-C6-Br7 -179°; C5-C6-C8-C9 -116°	0.00
2	C1-P2-C4-C5 174°; P2-C4-C5-C6 180°; C4-C5-C6-Br7 -177°; C5-C6-C8-C9 55°	1.80
3	C1-P2-C4-C5 -177°; P2-C4-C5-C6 -178°; C4-C5-C6-Br7 -176°; C5-C6-C8-C9 55°	2.13
4	C1-P2-C4-C5 177°; P2-C4-C5-C6 -65°; C4-C5-C6-Br7 -65°; C5-C6-C8-C9 -116°	2.27
5	C1-P2-C4-C5 75°; P2-C4-C5-C6 176°; C4-C5-C6-Br7 -65°; C5-C6-C8-C9 55°	3.73